**Computed enthalpies of isomers (gas phase, 298.15 K)**

C10H13Cl (±0.02 eV)

{"isomer": "ClCCCCc1ccccc1", "delta_h_relative_to_the_lowest_isomer_listed_ev": 0.170}
{"isomer": "CCCCc1ccc(Cl)cc1", "delta_h_relative_to_the_lowest_isomer_listed_ev": 0.150}
{"isomer": "Cc1ccc(CCCCl)cc1", "delta_h_relative_to_the_lowest_isomer_listed_ev": 0.039}
{"isomer": "CC[C@H](Cl)c1ccc(C)cc1", "delta_h_relative_to_the_lowest_isomer_listed_ev": 0.003}
{"isomer": "C[C@H](Cl)CCc1ccccc1", "delta_h_relative_to_the_lowest_isomer_listed_ev": 0.000}

C7H15NO3SSi (±0.01 eV)

{"isomer": "C[Si](C)(C)[C@H]1C(=O)N[C@H]1S(C)(=O)=O", "delta_h_relative_to_the_lowest_isomer_listed_ev": 0.148}
{"isomer": "C[Si](C)(C)[C@H]1C(=O)N[C@@H]1S(C)(=O)=O", "delta_h_relative_to_the_lowest_isomer_listed_ev": 0.000}

C5H12BNO2S (±0.009 eV)

{"isomer": "N[C@H]1C[C@H](B(O)O)CCS1", "delta_h_relative_to_the_lowest_isomer_listed_ev": 0.044}
{"isomer": "N[C@H]1C[C@@H](B(O)O)CCS1", "delta_h_relative_to_the_lowest_isomer_listed_ev": 0.000}